**Conformers (calculated, gas phase, atoms numbered as in the SMILES, hydrogens last, from a machine-learned potential, ±0.1 kcal/mol)**

**CC(=O)O[C@@H]1CCN(S(C)(=O)=O)C1**

conformer: shape | relative energy (kcal/mol)
- 1: C1-C2-O4-C5 179°; C2-O4-C5-C6 -170°; C7-N8-S9-C10 -73° | 0.00
- 2: C1-C2-O4-C5 -172°; C2-O4-C5-C6 -179°; C7-N8-S9-C10 143° | 0.02
- 3: C1-C2-O4-C5 -179°; C2-O4-C5-C6 -82°; C7-N8-S9-C10 71° | 1.31
- 4: C1-C2-O4-C5 179°; C2-O4-C5-C6 -172°; C7-N8-S9-C10 74° | 1.60

**CC(=O)O[C@@H]1CCN(c2ccccc2)C1**

- 1: C1-C2-O4-C5 180°; C2-O4-C5-C6 -169°; C7-N8-C9-C10 -171° | 0.00
- 2: C1-C2-O4-C5 179°; C2-O4-C5-C6 -172°; C7-N8-C9-C10 -11° | 1.06
- 3: C1-C2-O4-C5 -179°; C2-O4-C5-C6 -78°; C7-N8-C9-C10 173° | 1.23
- 4: C1-C2-O4-C5 179°; C2-O4-C5-C6 -79°; C7-N8-C9-C10 -162° | 1.37
- 5: C1-C2-O4-C5 180°; C2-O4-C5-C6 58°; C7-N8-C9-C10 -163° | 3.77